## Calculated tautomeric equilibria (gas phase, 298.15 K, from a machine-learned potential, ±0.4 kcal/mol)

tautomer A: tautomer B; ΔH (A to B) (kcal/mol); ΔG (A to B) (kcal/mol); B at equilibrium (%)
O=C(O)CCCC(Br)Br: OC(O)=CCCC(Br)Br; 23.5; 24.0; <1